Calculated reaction enthalpies from bond strengths (gas phase, 298.15 K, bond dissociation enthalpies in kJ/mol, machine-learned potential, ±2 kJ/mol):

COc1cc(Br)no1 + Br (hydrogen bromide) → BrBr (bromine) + COc1ccno1: ΔH 34 kJ/mol
  broken: Br-C in COc1cc(Br)no1 346, Br-H in Br (hydrogen bromide) 365
  formed: Br-Br in BrBr (bromine) 192, C-H in COc1ccno1 485

COc1cc(C(C)C)no1 + N (ammonia) → CC(C)c1cc(N)on1 + CO (methanol): ΔH -2 kJ/mol
  broken: C-O in COc1cc(C(C)C)no1 455, N-H in N (ammonia) 449
  formed: C-N in CC(C)c1cc(N)on1 468, O-H in CO (methanol) 438